Electron affinities of radicals (calculated, gas phase, 298.15 K, from a machine-learned potential, ±2 kJ/mol)

| radical | anion | electron affinity (kJ/mol) |
| --- | --- | --- |
| ClC1=CC=C(Cc2ccccc2)[N]1 | Clc1ccc(Cc2ccccc2)[n-]1 | 239 |